Computed conformers of CN(C)c1ccc(-c2ccc([N+](=O)[O-])cc2)cc1 (gas phase, atoms numbered as in the SMILES, hydrogens last, ±0.4 kJ/mol)

conformer: shape | energy above the lowest (kJ/mol)
1: C1-N2-C4-C5 -164°; C6-C7-C8-C9 145°; C10-C11-N12-O13 0° | 0.00
2: C1-N2-C4-C5 -2°; C6-C7-C8-C9 -35°; C10-C11-N12-O13 178° | 2.36